Electron affinities of radicals, calculated (gas phase, 298.15 K, from a machine-learned potential, ±2 kJ/mol)

radical: anion; electron affinity (kJ/mol)
CC1C[C]1S(C)(=O)=O: CC1C[C-]1S(C)(=O)=O; 211
[CH2]S(=O)(=O)C1CC1C: [CH2-]S(=O)(=O)C1CC1C; 211
[NH]C(=O)c1ncno1: [NH-]C(=O)c1ncno1; 350
[C]#Cc1ncccc1OC(C)=O: [C-]#Cc1ncccc1OC(C)=O; 349
C#Cc1ncccc1OC([CH2])=O: C#Cc1ncccc1OC([CH2-])=O; 237
Fc1ccc2c(c1)[N]C=N2: Fc1ccc2nc[n-]c2c1; 326
COC(=O)c1cc([N]C(C)=O)cc(OC(C)=O)n1: COC(=O)c1cc([N-]C(C)=O)cc(OC(C)=O)n1; 343
[CH2]C(=O)Nc1cc(OC(C)=O)nc(C(=O)OC)c1: [CH2-]C(=O)Nc1cc(OC(C)=O)nc(C(=O)OC)c1; 236
[CH2]C(=O)Oc1cc(NC(C)=O)cc(C(=O)OC)n1: [CH2-]C(=O)Oc1cc(NC(C)=O)cc(C(=O)OC)n1; 241
[NH]C(Cc1ccc(F)cc1)c1cccs1: [NH-]C(Cc1ccc(F)cc1)c1cccs1; 153
[C]#CC1CCC(O)C1: [C-]#CC1CCC(O)C1; 319
C#CC1CCC([O])C1: C#CC1CCC([O-])C1; 208
C[N]C(=O)NCC1CC1: C[N-]C(=O)NCC1CC1; 224
CNC(=O)[N]CC1CC1: CNC(=O)[N-]CC1CC1; 232